Computed proton affinities (gas phase, 298.15 K, machine-learned potential, ±0.5 kcal/mol)

NCCSCC1CC1

ion formed: atom | proton affinity (kcal/mol)
[NH3+]CCSCC1CC1: N | 224.6

N#Cc1cccc(C(=O)CCN)c1

N#Cc1cccc(C(=O)CC[NH3+])c1: N | 222.6
[NH+]#Cc1cccc(C(=O)CCN)c1: N | 193.4

CS(=O)(=O)c1nc(C(N)=O)cs1

CS(=O)(=O)c1[nH+]c(C(N)=O)cs1: N | 206.3
CS(=O)(=O)c1nc(C(N)=[OH+])cs1: O | 204.4
CS(=O)(=[OH+])c1nc(C(N)=O)cs1: O | 188.8

C1CNC2CCC2CN1

C1C[NH2+]CC2CCC2N1: N | 232.8
C1C[NH2+]C2CCC2CN1: N | 230.8

N#Cc1ccc(C2=CCC2)cc1

[NH+]#Cc1ccc(C2=CCC2)cc1: N | 198.6

CN(C)c1coc(C(F)(F)F)n1

C[NH+](C)c1coc(C(F)(F)F)n1: N | 210.8
CN(C)c1coc(C(F)(F)F)[nH+]1: N | 206.3

O=CCC(C[SiH3])CCO

O=CCC(C[SiH3])CC[OH2+]: O | 207.8
OCCC(C[SiH3])CC=[OH+]: O | 206.9